## Calculated bond dissociation enthalpy by substituent (gas phase, 298.15 K, from a machine-learned potential, ±0.5 kcal/mol)

substituent: molecule | product | bond dissociation enthalpy (kcal/mol)
- aminomethyl: NCc1ccccc1N | NCc1cc[c]cc1N + [H] | 112.4
- H: Nc1ccccc1 (aniline) | Nc1c[c]ccc1 + [H] | 112.4
- methylthio: CSc1ccccc1N | CSc1cc[c]cc1N + [H] | 112.5
- methyl: Cc1ccccc1N | Cc1cc[c]cc1N + [H] | 112.6
- nitro: Nc1ccccc1[N+](=O)[O-] | Nc1c[c]ccc1[N+](=O)[O-] + [H] | 112.9